Computed enthalpies of isomers (isolated molecules, 298.15 K)

C18H16N4O2 (±1 kcal/mol)

isomer: ΔH relative to the lowest isomer listed (kcal/mol)
C=Cc1cc(OC)cc([C@H](C=C)Oc2nnc3ncccc3n2)c1: 67.1
NC(=O)c1c(C#CCO)ncc([C@H](N)C#Cc2ccccc2)c1N: 60.6
Cc1c(Cc2ccnnn2)cccc1Oc1ccccc1C(N)=O: 32.7
O=C(N[C@H]1CCc2ccccc2OC1)c1cccc2ncnnc12: 16.7
O=C(O)[C@H]1c2cccnc2CC[C@@H]1/C=N/c1ccc2[nH]ncc2c1: 0.0

C7H13ClO2 (±0.5 kcal/mol)

COC[C@H](CC=O)CCCl: 37.0
COCC[C@H](CCl)CC=O: 35.5
O=CC[C@H](CCl)CCCO: 26.8
CC(=O)CC[C@H](CO)CCl: 17.6
CC(C)(C)C[C@H](Cl)C(=O)O: 1.6
CC(C)C[C@H](CCl)C(=O)O: 0.0